# Calculated geometry and vibrations (isolated molecules, Å, at the energy minimum)

## Cc1[nH]c(CC(=O)O)nc1C(C)(C)/N=C\c1nnoc1S(N)(=O)=O, C12H16N6O5S

40
Cc1[nH]c(CC(=O)O)nc1C(C)(C)/N=C\c1nnoc1S(N)(=O)=O C12H16N6O5S
H 3.05 -1.76 1.01
C -1.96 0.83 2.14
H -0.25 0.53 -3.33
C 0.87 -1.78 0.94
H 2.94 2.63 1.63
C 2.05 2.47 1.02
C -0.87 0.76 -1.32
N 1.86 -1.29 -2.00
O -3.18 -0.46 -2.39
H -2.78 0.56 -0.49
H -1.69 -0.02 2.77
O 1.46 -3.71 -2.02
O -2.34 -0.45 -4.47
H -1.83 1.74 2.72
C 0.30 -2.37 -0.14
H -3.82 -1.02 -2.85
O -0.38 -2.13 -2.57
C 1.38 1.15 1.44
H 1.35 3.30 1.16
C 1.05 1.20 2.93
H 1.53 -0.37 -1.69
H 2.34 2.43 -0.02
C -1.16 0.78 -2.79
H -1.44 1.79 -3.08
N 2.43 0.12 1.29
C -2.25 -0.12 -3.32
C 2.18 -1.10 1.08
H 0.41 2.06 3.14
N -1.80 0.74 -0.34
H 0.56 0.29 3.26
C -1.17 0.85 0.88
S 0.79 -2.47 -1.84
O -0.87 -2.90 0.22
N -1.01 -2.63 1.61
H -3.02 0.73 1.90
C 0.17 0.94 0.57
N 0.33 0.88 -0.81
H 1.98 1.32 3.48
H 2.80 -1.54 -1.72
N 0.00 -1.99 1.99

Vibrational wavenumbers, cm⁻¹: 23, 51, 59, 65, 68, 81, 93, 99, 109, 116, 131, 145, 178, 200, 217, 238, 255, 263, 284, 293, 311, 320, 329, 333, 352, 377, 399, 411, 434, 456, 492, 498, 508, 526, 557, 602, 610, 615, 617, 636, 654, 672, 678, 691, 692, 704, 746, 769, 795, 824, 876, 883, 911, 934, 951, 958, 973, 1005, 1012, 1033, 1054, 1062, 1104, 1126, 1137, 1182, 1194, 1205, 1216, 1218, 1230, 1242, 1255, 1316, 1331, 1334, 1372, 1396, 1401, 1413, 1422, 1424, 1434, 1439, 1451, 1483, 1489, 1491, 1496, 1505, 1513, 1524, 1573, 1592, 1610, 1632, 1703, 1840, 3037, 3042, 3047, 3053, 3097, 3124, 3126, 3130, 3131, 3139, 3141, 3146, 3237, 3617, 3648, 3766
Zero-point energy: 795.5 kJ/mol
Entropy at 298.15 K (vibrations below 60 cm^-1 counted as 60): 663.5 J/(mol K)
Rotational constants (GHz): 0.319, 0.228, 0.189

## CC(C)[C@H](CN)CCCO, C8H19NO

29
CC(C)[C@H](CN)CCCO C8H19NO
H -0.63 0.06 -2.01
C -1.11 -1.81 -1.14
H 0.86 2.11 2.03
H -0.97 -3.91 -0.72
H 1.38 -1.37 2.29
H 0.75 -0.75 -1.31
H -0.86 -1.12 1.53
H -0.78 -2.92 0.71
H -1.46 0.75 0.15
C -0.42 0.40 0.09
H -0.29 0.37 2.23
N 1.20 -0.92 1.40
H 1.91 -0.20 1.31
H 0.62 3.40 -1.36
H 1.49 1.33 -0.24
H -0.61 2.84 1.39
C -0.14 -0.32 1.40
H -1.01 2.74 -1.26
C 0.05 2.47 -1.31
O 0.88 -3.12 -0.51
C 0.41 2.57 1.14
H -1.18 -2.13 -2.19
H 0.22 1.94 -2.24
H 1.26 -2.42 0.05
C -0.52 -2.99 -0.35
H 0.96 3.49 0.95
C -0.30 -0.51 -1.14
C 0.45 1.66 -0.08
H -2.13 -1.63 -0.80

Vibrational wavenumbers, cm⁻¹: 43, 57, 122, 162, 186, 200, 225, 228, 258, 278, 308, 343, 386, 410, 441, 445, 546, 584, 742, 775, 796, 836, 891, 900, 930, 940, 960, 973, 993, 1054, 1064, 1094, 1104, 1121, 1138, 1176, 1196, 1214, 1225, 1243, 1298, 1300, 1331, 1356, 1364, 1390, 1394, 1396, 1406, 1417, 1422, 1431, 1475, 1489, 1492, 1499, 1503, 1511, 1515, 1526, 1551, 1655, 2986, 3002, 3014, 3023, 3026, 3030, 3035, 3048, 3066, 3084, 3095, 3098, 3104, 3107, 3113, 3132, 3495, 3575, 3628
Zero-point energy: 711.6 kJ/mol
Entropy at 298.15 K (vibrations below 60 cm^-1 counted as 60): 446.5 J/(mol K)
Rotational constants (GHz): 2.079, 0.777, 0.651

## C[Si](C)(C)C/C(O)=C\CC#N, C8H15NOSi

26
C[Si](C)(C)C/C(O)=C\CC#N C8H15NOSi
C -1.18 0.38 0.50
C 1.74 0.66 -0.37
H -1.33 3.07 -1.31
H 2.43 1.02 -1.13
C 1.85 -1.97 2.10
H -2.19 0.74 0.28
C -1.24 -1.10 0.60
H -0.24 -0.93 -2.39
H 0.25 -1.70 3.40
Si -0.02 1.01 -0.87
H -0.09 3.36 -0.09
H 1.93 -0.40 -0.24
H 2.00 1.16 0.57
H -0.65 -2.97 1.33
C -0.30 2.85 -1.03
C 0.52 -1.41 2.38
N 2.89 -2.42 1.87
C -0.50 -1.90 1.39
O -2.15 -1.61 -0.28
H -1.46 0.29 -2.75
H 0.35 3.27 -1.79
C -0.42 0.14 -2.47
H 0.21 0.53 -3.27
H -2.12 -2.57 -0.24
H 0.60 -0.33 2.36
H -0.88 0.83 1.44

Vibrational wavenumbers, cm⁻¹: 19, 47, 70, 98, 124, 150, 153, 171, 176, 193, 211, 222, 252, 275, 302, 354, 424, 439, 485, 529, 588, 633, 675, 678, 691, 711, 716, 782, 793, 820, 858, 867, 878, 881, 932, 949, 1097, 1125, 1185, 1226, 1232, 1289, 1290, 1293, 1299, 1334, 1432, 1456, 1457, 1461, 1466, 1468, 1471, 1475, 1478, 1729, 2294, 3026, 3027, 3032, 3049, 3051, 3103, 3104, 3110, 3112, 3114, 3116, 3117, 3121, 3156, 3820
Zero-point energy: 560.8 kJ/mol
Entropy at 298.15 K (vibrations below 60 cm^-1 counted as 60): 508.7 J/(mol K)
Rotational constants (GHz): 1.209, 0.622, 0.501

## OB(O)COCOc1ccccc1, C8H11BO4

24
OB(O)COCOc1ccccc1 C8H11BO4
H 1.10 -2.12 -0.36
C -1.28 -0.95 -0.35
C -0.51 -0.35 -1.34
H -4.37 -0.23 -1.57
H -2.98 0.85 -3.32
H -3.27 -1.38 0.32
B 1.93 1.14 2.52
C 2.10 0.67 1.02
C -2.67 -0.91 -0.45
H 1.65 1.39 0.34
O 1.27 0.37 3.42
C -2.51 0.34 -2.49
H -0.82 -1.42 0.50
H 3.16 0.59 0.75
C -3.29 -0.27 -1.51
C 1.53 -1.12 -0.41
H -0.51 0.77 -3.16
C -1.13 0.31 -2.41
O 1.46 -0.60 0.88
H 2.56 -1.15 -0.76
O 2.47 2.33 2.90
O 0.86 -0.34 -1.36
H 0.95 -0.44 2.99
H 2.30 2.52 3.82

Vibrational wavenumbers, cm⁻¹: 18, 30, 48, 85, 139, 159, 199, 274, 313, 392, 415, 425, 456, 497, 514, 546, 586, 618, 648, 668, 703, 766, 796, 811, 836, 906, 916, 971, 979, 998, 1016, 1029, 1045, 1062, 1079, 1103, 1137, 1171, 1189, 1196, 1244, 1259, 1296, 1323, 1348, 1359, 1424, 1443, 1472, 1489, 1493, 1520, 1535, 1639, 1653, 3009, 3047, 3064, 3109, 3185, 3192, 3205, 3213, 3228, 3827, 3860
Zero-point energy: 503.5 kJ/mol
Entropy at 298.15 K (vibrations below 60 cm^-1 counted as 60): 462.2 J/(mol K)
Rotational constants (GHz): 1.515, 0.378, 0.354